## Conformers of O=C1NC(=O)[C@@H](c2ccccc2)[C@H]1CO (calculated, isolated molecules, atoms numbered as in the SMILES, hydrogens last, from a machine-learned potential, ±0.4 kJ/mol)

{"conformer": "1", "shape": "C4-C6-C7-C8 -139°; C6-C13-C14-O15 -172°; C13-C14-O15-H26 -57°; hydrogen bond O15-H···O1 2.14 Å", "energy_above_the_lowest_kj_per_mol": 0.00}
{"conformer": "2", "shape": "C4-C6-C7-C8 -134°; C6-C13-C14-O15 -65°; C13-C14-O15-H26 78°", "energy_above_the_lowest_kj_per_mol": 4.02}
{"conformer": "3", "shape": "C4-C6-C7-C8 26°; C6-C13-C14-O15 60°; C13-C14-O15-H26 -173°", "energy_above_the_lowest_kj_per_mol": 4.39}
{"conformer": "4", "shape": "C4-C6-C7-C8 -147°; C6-C13-C14-O15 -70°; C13-C14-O15-H26 175°", "energy_above_the_lowest_kj_per_mol": 6.54}